**Geometry (computed, isolated molecules, Å, at the energy minimum)**

NC(=O)c1ccc(C2CC2)nc1, C9H10N2O

22
NC(=O)c1ccc(C2CC2)nc1 C9H10N2O
H 3.9723 0.8615 -1.3016
C -2.5373 -1.1913 1.7877
C 2.0322 0.9968 -2.3711
H -0.8873 -2.1544 -0.2552
C -1.0147 0.7404 1.4792
H 2.0756 2.3058 -0.5802
H 0.3605 2.3482 1.1132
C 2.9818 0.4391 -1.3658
C -1.3964 -0.5390 1.0813
C -0.6653 -1.1426 0.0629
H 2.8931 -0.6119 -1.1382
C 1.8331 1.3050 -0.9061
C 0.0413 1.3542 0.8342
H 1.3202 0.3120 -2.8050
H -1.5528 1.2194 2.2845
C 0.7053 0.6739 -0.1919
N 0.3589 -0.5640 -0.5641
O -2.9390 -0.7823 2.8609
H -2.9463 -2.4425 0.1991
N -3.0831 -2.2834 1.1787
H 2.3654 1.8057 -3.0025
H -3.9175 -2.6504 1.5998

Rotational constants (GHz): 2.990, 0.473, 0.424

NC(=O)c1ccc(C=O)nc1, C7H6N2O2

17
NC(=O)c1ccc(C=O)nc1 C7H6N2O2
H -2.3561 -3.0711 0.3660
O 2.0455 2.2965 -0.8295
N -1.5044 -0.7225 0.0754
H -1.7177 1.3040 -0.1410
C 0.3712 0.7564 -0.1750
C 1.2540 -0.3212 -0.1413
H 0.5517 4.0792 -0.0051
C -0.9951 0.5004 -0.0728
C -1.2574 -3.0848 0.2989
H 2.3130 -0.1336 -0.2445
C 0.9395 2.1299 -0.3548
O -0.6156 -4.1062 0.3613
C 0.7409 -1.5954 0.0185
C -0.6405 -1.7399 0.1259
N 0.1357 3.1652 0.0163
H 1.3680 -2.4737 0.0593
H -0.6328 3.0169 0.6421

Rotational constants (GHz): 3.641, 0.587, 0.510

NC(=O)c1ccc(CO)nc1, C7H8N2O2

19
NC(=O)c1ccc(CO)nc1 C7H8N2O2
O 2.1589 -0.9607 -2.6486
H -0.6061 -2.4000 1.1096
H -1.4126 1.6080 2.4402
C -1.5328 -0.2866 2.5990
C -0.3395 -1.4423 0.6844
H -0.9631 -0.8336 3.3566
C -0.7320 -0.2615 1.3202
H 0.7310 -2.2359 -1.0127
H -2.4570 -0.8447 2.4227
C 0.3901 -1.3579 -0.4832
H 0.6878 1.8066 -2.7771
H 0.5317 2.0186 -0.6133
N 1.4418 1.1651 -2.9330
N -0.4219 0.9430 0.8509
H 1.8893 1.1815 -3.8321
C 0.6996 -0.0969 -0.9974
O -1.8365 1.0001 3.0621
C 0.2798 1.0177 -0.2862
C 1.4916 -0.0208 -2.2621

Rotational constants (GHz): 3.310, 0.582, 0.501

NC(=O)c1ccc(N)nc1, C6H7N3O

17
NC(=O)c1ccc(N)nc1 C6H7N3O
N -2.7337 0.0765 1.5606
C -0.3255 1.0169 0.2619
N 0.8451 1.4494 -0.2143
H -3.5506 -0.3061 2.0023
C -2.0606 -0.7781 0.7320
H 3.0815 1.9477 -0.9863
H -0.2209 -2.2576 -0.4828
C 1.3063 -0.8082 -0.9088
C -0.7523 -0.3021 0.2089
H 1.9820 -1.4964 -1.3964
H -0.9555 1.7887 0.6871
N 2.8207 1.0328 -1.3094
C 0.0976 -1.2279 -0.4079
H -2.2352 0.7895 2.0585
C 1.6473 0.5516 -0.7865
O -2.5211 -1.8597 0.4155
H 3.5747 0.3831 -1.4346

Rotational constants (GHz): 3.868, 0.817, 0.679

NC(=O)c1ccc(O)nc1, C6H6N2O2

16
NC(=O)c1ccc(O)nc1 C6H6N2O2
C -0.4626 0.9618 -0.0880
H 3.2431 1.8394 -0.8989
C 0.5881 0.0666 0.0327
O 2.9127 -0.2595 0.3272
C 2.0222 0.4482 -0.1035
C 0.2783 -1.2661 0.3311
C -1.0378 -1.6424 0.4670
C -2.0126 -0.6504 0.3100
O -3.3039 -1.0019 0.4381
H -1.3338 -2.6558 0.6885
H -0.2849 2.0132 -0.2740
H 1.5968 2.0529 -1.3227
H 1.0861 -1.9737 0.4490
H -3.8172 -0.1973 0.3035
N -1.7502 0.6178 0.0475
N 2.2759 1.6472 -0.7074

Rotational constants (GHz): 3.886, 0.816, 0.680

NC(=O)c1ccc([N+](=O)[O-])nc1, C6H5N3O3

17
NC(=O)c1ccc([N+](=O)[O-])nc1 C6H5N3O3
H -1.0258 -1.0836 2.7830
N -0.0473 -1.0366 2.9940
C 0.5877 1.0463 -1.2937
O -1.8952 -0.1621 -3.5339
O -0.3629 1.3534 -3.7907
N -0.9583 0.5014 -3.1431
C -0.6973 -0.8619 0.1739
O 1.9233 -0.0310 2.5220
H 0.2275 -1.1085 3.9576
C 0.8167 -0.3860 2.1687
C -0.4723 0.2785 -1.7519
H 1.8272 1.3532 0.4475
N -1.1079 -0.6517 -1.0777
C 0.3429 -0.1498 0.7668
H -1.2120 -1.6524 0.7041
H 1.0514 1.7783 -1.9334
C 1.0025 0.8125 0.0069

Rotational constants (GHz): 3.021, 0.487, 0.422